# Conformers, computed (isolated molecules, atoms numbered as in the SMILES, hydrogens last, from a machine-learned potential, ±0.1 kcal/mol)

## COc1cnccc1C(=O)OCCC[C@@H]1C[C@H]2SCN[C@@H]2NCN1

conformer: shape | energy above the lowest (kcal/mol)
- 1: C1-O2-C3-C4 0°; C7-C8-C9-O10 -17°; C8-C9-O11-C12 -177°; C9-O11-C12-C13 180°; O11-C12-C13-C14 -73° | 0.00
- 2: C1-O2-C3-C4 3°; C7-C8-C9-O10 35°; C8-C9-O11-C12 -177°; C9-O11-C12-C13 82°; O11-C12-C13-C14 58° | 1.30
- 3: C1-O2-C3-C4 -1°; C7-C8-C9-O10 30°; C8-C9-O11-C12 179°; C9-O11-C12-C13 -83°; O11-C12-C13-C14 -177° | 2.89
- 4: C1-O2-C3-C4 1°; C7-C8-C9-O10 -147°; C8-C9-O11-C12 -178°; C9-O11-C12-C13 -82°; O11-C12-C13-C14 -53° | 3.40
- 5: C1-O2-C3-C4 0°; C7-C8-C9-O10 -15°; C8-C9-O11-C12 180°; C9-O11-C12-C13 84°; O11-C12-C13-C14 -177° | 4.98

## COc1cnccc1[C@@H](O)c1nnc(P(C)C)nc1C

- 1: C1-O2-C3-C4 -3°; C7-C8-C9-O10 -3°; C8-C9-O10-H28 79°; C8-C9-C11-N12 -66°; N13-C14-P15-C16 35° | 0.00
- 2: C1-O2-C3-C4 -3°; C7-C8-C9-O10 103°; C8-C9-O10-H28 122°; C8-C9-C11-N12 -123°; N13-C14-P15-C16 135°; hydrogen bond O10-H···N12 1.94 Å | 0.14
- 3: C1-O2-C3-C4 1°; C7-C8-C9-O10 2°; C8-C9-O10-H28 -172°; C8-C9-C11-N12 132°; N13-C14-P15-C16 -131° | 0.67
- 4: C1-O2-C3-C4 2°; C7-C8-C9-O10 2°; C8-C9-O10-H28 -172°; C8-C9-C11-N12 131°; N13-C14-P15-C16 -138° | 0.68
- 5: C1-O2-C3-C4 13°; C7-C8-C9-O10 130°; C8-C9-O10-H28 52°; C8-C9-C11-N12 -11°; N13-C14-P15-C16 -137° | 1.02

## COc1cnccc1/C=C\c1csc(S(=O)(=O)c2ccnnc2)c1

- 1: C1-O2-C3-C4 -4°; C7-C8-C9-C10 125°; C9-C10-C11-C12 141°; S13-C14-S15-O16 148°; C14-S15-C18-C19 -99° | 0.00
- 2: C1-O2-C3-C4 3°; C7-C8-C9-C10 126°; C9-C10-C11-C12 151°; S13-C14-S15-O16 156°; C14-S15-C18-C19 94° | 0.99
- 3: C1-O2-C3-C4 -2°; C7-C8-C9-C10 -46°; C9-C10-C11-C12 151°; S13-C14-S15-O16 25°; C14-S15-C18-C19 100° | 1.54
- 4: C1-O2-C3-C4 1°; C7-C8-C9-C10 -128°; C9-C10-C11-C12 42°; S13-C14-S15-O16 27°; C14-S15-C18-C19 93° | 2.28